# Calculated isomers (gas phase, 298.15 K)

## C5H10O6S (±0.02 eV)

isomer                        enthalpy above the lowest of these (eV)
CO[C@@H](O)C(=O)OCS(C)(=O)=O  1.429
COCOC(=O)COS(C)(=O)=O         1.250
CS(=O)(=O)COC(=O)OCCO         1.015
COC(=O)CC(O)(O)S(C)(=O)=O     0.525
CC(=O)OC(O)(O)CS(C)(=O)=O     0.000

## C11H15N7O4S (±0.014 eV)

isomer                                                enthalpy above the lowest of these (eV)
C[C@@H]([C@H]1CCCN1)N(/C=N\O)S(=O)(=O)c1cc2nonc2nn1   0.092
C[C@@H]([C@H]1CCCN1)N(/C=N/O)S(=O)(=O)c1cc2nonc2nn1   0.064
C[C@@H]([C@@H]1CCCN1)N(/C=N/O)S(=O)(=O)c1cc2nonc2nn1  0.037
C[C@@H]([C@@H]1CCCN1)N(/C=N\O)S(=O)(=O)c1cc2nonc2nn1  0.000

## C15H21FN2O3S (±0.014 eV)

isomer                                                  enthalpy above the lowest of these (eV)
CNC(C)(C)[C@@]1(Oc2cccc(O)c2)O[C@@H]2SCN[C@H]2[C@H]1F   0.691
CNC(C)(C)[C@@]1(Oc2cccc(O)c2)O[C@@H]2SCN[C@H]2[C@@H]1F  0.617
CNC(C)(C)[C@@]1(Oc2cccc(O)c2)O[C@H]2SCN[C@@H]2[C@@H]1F  0.606
CNC(C)(C)[C@@]1(Oc2cccc(O)c2)O[C@@H]2SCN[C@@H]2[C@H]1F  0.000

## C10H11N5O2S (±0.012 eV)

isomer                                      enthalpy above the lowest of these (eV)
CC(=O)Nc1ncnc2[nH]c(O[C@@H]3C[C@@H]3S)nc12  0.012
CC(=O)Nc1ncnc2[nH]c(O[C@@H]3C[C@H]3S)nc12   0.000

## C14H15N7O (±0.014 eV)

isomer                                    enthalpy above the lowest of these (eV)
CC(C)(/C=N\O)c1c[nH]c(Nc2cccc3cnnnc23)n1  0.105
CC(C)(/C=N/O)c1c[nH]c(Nc2cccc3cnnnc23)n1  0.000

## C8H11BO4 (±0.01 eV)

isomer                             enthalpy above the lowest of these (eV)
O=C(O)C[C@H]1C=C[C@H](B(O)O)C=C1   0.086
O=C(O)C[C@H]1C=C[C@@H](B(O)O)C=C1  0.000

## C12H21N3 (±0.03 eV)

isomer                            enthalpy above the lowest of these (eV)
C[C@@H]1C[C@H]1NCc1cncn1C(C)(C)C  1.189
c1nn[nH]c1CCCC1CCCCCC1            1.045
CC(C)c1[nH]ncc1N(C)C1CCCC1        0.961
c1nncn1CCC1CCCCCCC1               0.910
NCC1(Cc2ccn[nH]2)CCCCCC1          0.538
CNc1[nH]cnc1[C@@H](C)C1CCCCC1     0.000

## C9H8N6O3 (±0.03 eV)

isomer                                  enthalpy above the lowest of these (eV)
NNc1ccccc1N(C=O)C(=O)c1nnon1            3.759
NC(=O)n1c(O)nnc1C#Cc1c[nH]c(NO)c1       3.240
Cc1cc([N+](=O)[O-])c(NC(=O)n2cnnc2)cn1  3.201
O=C(Nc1nccnc1O/C=N\O)c1cn[nH]c1         2.409
O=C(O)N(C(=O)Nc1ccccc1)c1nn[nH]n1       0.178
CC(=O)n1ncnc1C(=O)Nc1nccnc1O            0.000